**Computed heats of reaction (isolated molecules, 298.15 K, ±0.7 kcal/mol)**

reaction	type	ΔH (kcal/mol)	ΔG (kcal/mol)
C1CNC2SCNCC2C1 + ClCl (chlorine) = ClC1NCSC2NCCCC12 + Cl (hydrogen chloride)	chlorination of a saturated carbon	-31.3	-30.8
C1CNC2SCSC2C1 + ClCl (chlorine) = ClC12NCCCC1SCS2 + Cl (hydrogen chloride)	chlorination of a saturated carbon	-33.6	-32.9
C1CNCC(SCC2CCOC2)C1 + OO (hydrogen peroxide) = O=S(CC1CCOC1)C1CCCNC1 + O (water)	oxidation of the sulfur atom with hydrogen peroxide	-50.7	-49.4
C1CNCCC(CCN2CCC3CCCNC32)C1 + ClCl (chlorine) = ClC1CCNC2C1CCN2CCC1CCCNCC1 + Cl (hydrogen chloride)	chlorination of a saturated carbon	-30.6	-29.2
C1CNCCC2COCC2C1 + ClCl (chlorine) = ClC12CCNCCCC1COC2 + Cl (hydrogen chloride)	chlorination of a saturated carbon	-31.8	-31.2